A relaxed molecule: calculated positions (bohr); atoms in no particular order

Positions:
O1 1.414 -0.414 -2.129
H2 3.616 4.816 0.214
H3 -8.552 -2.628 2.960
C4 -5.567 -2.915 0.230
H5 2.105 -2.777 -6.288
C6 2.234 0.709 -4.263
C7 -3.344 1.093 2.773
H8 3.991 -1.938 1.934
C9 2.812 -0.729 3.136
C10 0.334 1.214 -0.176
N11 2.050 1.588 1.866
C12 3.395 -1.203 -6.005
H13 5.526 2.085 -0.107
C14 4.233 3.098 1.160
O15 2.067 2.937 -4.695
H16 -2.331 -2.775 -2.213
H17 5.272 3.606 2.861
C18 -2.131 0.051 0.677
C19 -5.645 0.136 3.591
H20 -0.007 3.037 -1.064
H21 -2.453 2.642 3.767
H22 3.845 -0.312 -7.794
C23 -6.765 -1.877 2.320
H24 5.108 -1.948 -5.144
H25 -6.565 0.959 5.219
H26 -6.422 -4.479 -0.767
H27 3.887 -0.234 4.818
H28 1.149 -1.793 3.713
C29 -3.259 -1.953 -0.595

Bonds of each atom but hydrogen, with their lengths:
O1: C6 2.547, C10 2.762
C4: C23 2.623, H26 2.042, C29 2.633
C6: O1 2.547, C12 2.835, O15 2.276
C7: C18 2.636, C19 2.623, H21 2.045
C9: H8 2.073, N11 2.750, H27 2.057, H28 2.057
C10: O1 2.762, N11 2.693, C18 2.856, H20 2.056
N11: C9 2.750, C10 2.693, C14 2.747
C12: H5 2.055, C6 2.835, H22 2.049, H24 2.057
C14: H2 2.056, N11 2.747, H13 2.074, H17 2.057
O15: C6 2.276
C18: C7 2.636, C10 2.856, C29 2.628
C19: C7 2.623, C23 2.631, H25 2.043
C23: H3 2.041, C4 2.623, C19 2.631
C29: C4 2.633, H16 2.038, C18 2.628

Double bond: C6=O15
Aromatic bonds: C4:C23, C4:C29, C7:C18, C7:C19, C18:C29, C19:C23

C10 [C@@H]: H20, C18, N11 clockwise seen from O1

SMILES: CC(=O)O[C@@H](c1ccccc1)N(C)C

Atoms in the order of the SMILES: C12, C6, O15, O1, C10, C18, C7, C19, C23, C4, C29, N11, C14, C9